# Computed bond lengths and angles of N[C@H](C(=O)O)c1cccs1 (isolated molecules, atoms numbered as in the SMILES, hydrogens last)

{"bond": "N1-C2", "length_angstrom": 1.452}
{"bond": "C2-C3", "length_angstrom": 1.517}
{"bond": "C3=O4", "length_angstrom": 1.202}
{"bond": "C3-O5", "length_angstrom": 1.342}
{"bond": "C2-C6", "length_angstrom": 1.508}
{"bond": "C6:C7", "length_angstrom": 1.367}
{"bond": "C7:C8", "length_angstrom": 1.422}
{"bond": "C8:C9", "length_angstrom": 1.365}
{"bond": "C9:S10", "length_angstrom": 1.712}
{"bond": "S10:C6", "length_angstrom": 1.723}

{"angle": "N1-C2-C3", "value_degrees": 107.8}
{"angle": "N1-C2-C6", "value_degrees": 115.9}
{"angle": "C3-C2-C6", "value_degrees": 108.6}
{"angle": "C2-C3-O4", "value_degrees": 124.4}
{"angle": "C2-C3-O5", "value_degrees": 112.0}
{"angle": "O4-C3-O5", "value_degrees": 123.6}
{"angle": "C2-C6-C7", "value_degrees": 127.3}
{"angle": "C2-C6-S10", "value_degrees": 121.7}
{"angle": "C7-C6-S10", "value_degrees": 111.0}
{"angle": "C6-C7-C8", "value_degrees": 112.9}
{"angle": "C7-C8-C9", "value_degrees": 112.2}
{"angle": "C8-C9-S10", "value_degrees": 111.9}
{"angle": "C9-S10-C6", "value_degrees": 91.9}